Proton affinities, calculated (isolated molecules, 298.15 K, ±2 kJ/mol)

**FCNc1cccc(S)c1**

ion formed: atom, proton affinity (kJ/mol)
- FC[NH2+]c1cccc(S)c1: N, 861
- FCNc1cccc([SH2+])c1: S, 804

**Fc1cccc(NCBr)c1**

- Fc1cccc([NH2+]CBr)c1: N, 851

**Fc1cccc(NCCc2ccccc2)c1**

- Fc1cccc([NH2+]CCc2ccccc2)c1: N, 923

**Fc1cccc(NCS)c1**

- Fc1cccc([NH2+]CS)c1: N, 880